# Isomers (calculated, isolated molecules, 298.15 K)

## C9H17N3O2S (±0.2 kcal/mol)

{"isomer": "CC[C@@H]1C[C@@H](N(N)C#N)[C@@H](O)S[C@@]1(C)O", "relative_enthalpy_kcal_per_mol": 0.0}
{"isomer": "CC[C@@H]1C[C@@H](N(N)C#N)[C@@H](O)S[C@]1(C)O", "relative_enthalpy_kcal_per_mol": 0.5}
{"isomer": "CC[C@@H]1C[C@H](N(N)C#N)[C@@H](O)S[C@@]1(C)O", "relative_enthalpy_kcal_per_mol": 3.4}
{"isomer": "CC[C@@H]1C[C@@H](N(N)C#N)[C@H](O)S[C@@]1(C)O", "relative_enthalpy_kcal_per_mol": 3.8}

## C19H21N3 (±0.9 kcal/mol)

{"isomer": "CN(C)c1cccc2cccc(CCCc3ncccn3)c12", "relative_enthalpy_kcal_per_mol": 0.0}
{"isomer": "Cc1ccccc1N(CCn1ccnc1)Cc1ccccc1", "relative_enthalpy_kcal_per_mol": 2.8}
{"isomer": "C[C@@H](c1ccc2cc3nnccc3cc2c1)C1CCNCC1", "relative_enthalpy_kcal_per_mol": 9.7}
{"isomer": "C(=N\\c1nc2c([nH]1)CCC2)/[C@@H]1CCC[C@@H]2c3ccccc3[C@H]12", "relative_enthalpy_kcal_per_mol": 23.6}
{"isomer": "C(=C/[C@@H]1CCNCC[C@H]2c3ncncc3[C@@H]12)/c1ccccc1", "relative_enthalpy_kcal_per_mol": 38.8}
{"isomer": "C(#Cc1cnccn1)c1ccc(C[C@@H]2CCCNCC2)cc1", "relative_enthalpy_kcal_per_mol": 42.3}